Vibrations, calculated (isolated molecules, harmonic):

**O=C(N[C@H]1CN[C@H]2CCCN[C@@H]21)[C@@H]1CCC[C@H]2CCCC[C@H]2C1, C19H33N3O**

Vibrational wavenumbers, cm⁻¹: 7, 22, 35, 49, 77, 103, 122, 136, 154, 161, 182, 217, 224, 238, 258, 277, 304, 309, 326, 330, 375, 391, 398, 412, 420, 441, 448, 484, 504, 515, 527, 566, 602, 611, 617, 683, 746, 761, 780, 797, 825, 835, 849, 851, 852, 858, 879, 888, 904, 908, 928, 940, 950, 955, 975, 985, 997, 1000, 1005, 1017, 1040, 1050, 1066, 1079, 1082, 1085, 1102, 1110, 1122, 1128, 1133, 1137, 1154, 1156, 1158, 1170, 1177, 1192, 1199, 1213, 1232, 1242, 1247, 1260, 1265, 1272, 1274, 1291, 1293, 1309, 1312, 1313, 1328, 1334, 1343, 1345, 1346, 1349, 1360, 1366, 1371, 1375, 1378, 1380, 1387, 1389, 1393, 1398, 1410, 1414, 1420, 1422, 1428, 1466, 1480, 1485, 1486, 1488, 1492, 1496, 1497, 1498, 1500, 1507, 1509, 1511, 1514, 1539, 1724, 2877, 2928, 2988, 3004, 3009, 3016, 3018, 3019, 3020, 3020, 3021, 3023, 3028, 3034, 3041, 3043, 3053, 3056, 3062, 3062, 3065, 3073, 3073, 3077, 3082, 3086, 3087, 3091, 3093, 3103, 3482, 3520, 3646
Zero-point energy: 1350.6 kJ/mol
Entropy at 298.15 K (vibrations below 60 cm^-1 counted as 60): 619.3 J/(mol K)
Rotational constants (GHz): 0.675, 0.102, 0.097

**CSc1cccc(SC)n1, C7H9NS2**

Vibrational wavenumbers, cm⁻¹: 47, 71, 121, 149, 157, 177, 204, 218, 330, 363, 401, 432, 486, 593, 665, 738, 745, 750, 788, 820, 882, 980, 984, 988, 990, 996, 998, 1103, 1168, 1178, 1180, 1273, 1354, 1356, 1425, 1452, 1462, 1466, 1476, 1487, 1602, 1610, 3059, 3059, 3156, 3157, 3160, 3160, 3189, 3204, 3212
Zero-point energy: 382.9 kJ/mol
Entropy at 298.15 K (vibrations below 60 cm^-1 counted as 60): 427.0 J/(mol K)
Rotational constants (GHz): 1.442, 0.765, 0.503

**CN(C)C=C=Cc1ccc(Cl)cc1, C11H12ClN**

Vibrational wavenumbers, cm⁻¹: 34, 38, 53, 94, 142, 185, 220, 238, 253, 316, 332, 335, 380, 398, 416, 440, 509, 527, 630, 651, 691, 718, 802, 830, 842, 856, 864, 912, 966, 987, 1032, 1043, 1079, 1117, 1120, 1125, 1146, 1180, 1193, 1226, 1244, 1294, 1319, 1352, 1357, 1425, 1446, 1461, 1485, 1488, 1500, 1510, 1527, 1532, 1619, 1642, 1992, 2975, 2978, 3086, 3088, 3127, 3131, 3135, 3151, 3180, 3182, 3210, 3213
Zero-point energy: 529.7 kJ/mol
Entropy at 298.15 K (vibrations below 60 cm^-1 counted as 60): 475.8 J/(mol K)
Rotational constants (GHz): 2.085, 0.245, 0.231

**C/C=C/C1CCC1, C7H12**

Vibrational wavenumbers, cm⁻¹: 77, 122, 156, 211, 240, 387, 393, 448, 645, 773, 798, 809, 913, 938, 939, 950, 993, 997, 1041, 1068, 1083, 1133, 1203, 1204, 1241, 1256, 1258, 1266, 1284, 1304, 1329, 1390, 1419, 1482, 1490, 1491, 1502, 1517, 1724, 3031, 3051, 3053, 3059, 3066, 3092, 3113, 3115, 3115, 3117, 3132, 3137
Zero-point energy: 451.9 kJ/mol
Entropy at 298.15 K (vibrations below 60 cm^-1 counted as 60): 359.8 J/(mol K)
Rotational constants (GHz): 8.671, 1.177, 1.118

**C/C=C\C1CCC1, C7H12**

Vibrational wavenumbers, cm⁻¹: 44, 122, 127, 222, 232, 381, 478, 531, 647, 729, 788, 792, 910, 933, 939, 950, 985, 1002, 1041, 1064, 1067, 1106, 1188, 1204, 1241, 1256, 1257, 1271, 1283, 1295, 1341, 1416, 1453, 1482, 1491, 1493, 1500, 1517, 1713, 3037, 3054, 3057, 3068, 3081, 3093, 3114, 3117, 3122, 3133, 3135, 3156
Zero-point energy: 452.5 kJ/mol
Entropy at 298.15 K (vibrations below 60 cm^-1 counted as 60): 361.6 J/(mol K)
Rotational constants (GHz): 6.479, 1.339, 1.326

**Cc1ccc(C(=N)COc2ccccc2)cc1, C15H15NO**

Vibrational wavenumbers, cm⁻¹: 21, 32, 35, 40, 83, 105, 139, 206, 254, 266, 300, 326, 358, 410, 419, 435, 458, 503, 514, 551, 579, 610, 628, 648, 702, 721, 764, 772, 802, 821, 833, 836, 860, 902, 919, 966, 970, 978, 997, 1004, 1011, 1016, 1039, 1045, 1064, 1064, 1105, 1117, 1133, 1171, 1193, 1196, 1213, 1244, 1257, 1302, 1319, 1338, 1341, 1358, 1361, 1416, 1418, 1450, 1490, 1496, 1497, 1501, 1533, 1556, 1616, 1638, 1651, 1663, 1684, 3037, 3039, 3097, 3106, 3129, 3174, 3175, 3186, 3193, 3196, 3205, 3211, 3212, 3216, 3454
Zero-point energy: 693.2 kJ/mol
Entropy at 298.15 K (vibrations below 60 cm^-1 counted as 60): 515.5 J/(mol K)
Rotational constants (GHz): 1.442, 0.188, 0.185